Bonds broken and formed, computed (isolated molecules, 298.15 K, bond dissociation enthalpies in kcal/mol, machine-learned potential, ±0.5 kcal/mol)

CCC1CCC(C)C1 + hydrogen, [H][H] -> CC1CCC(C)C1 + methane, C; broken C-C in CCC1CCC(C)C1 89.3, H-H in hydrogen, [H][H] 104.1; formed C-H in CC1CCC(C)C1 101.3, C-H in methane, C 104.7; ΔH 193.4 - 206.0 = -12.6 kcal/mol

CCC1CCC(S)C1 + ammonia, N -> NC1CCC(S)C1 + ethane, CC; broken C-C in CCC1CCC(S)C1 85.2, N-H in ammonia, N 107.2; formed C-N in NC1CCC(S)C1 84.1, C-H in ethane, CC 101.0; ΔH 192.4 - 185.1 = 7.3 kcal/mol